**Enthalpies of isomers, calculated (isolated molecules, 298.15 K)**

C14H13NO (±1.1 kJ/mol)

isomer: ΔH relative to the lowest isomer listed (kJ/mol)
CC(=O)/C=C/[C@@H]1C[C@@H]1c1ccc(C#N)cc1: 0.0
CC(=O)/C=C\[C@@H]1C[C@H]1c1ccc(C#N)cc1: 1.9
CC(=O)/C=C/[C@@H]1C[C@H]1c1ccc(C#N)cc1: 2.0
CC(=O)/C=C\[C@@H]1C[C@@H]1c1ccc(C#N)cc1: 6.7

C9H13NOS (±2 kJ/mol)

COCNc1cccc(SC)c1: 0.0
CC/N=C(\Cc1cccs1)OC: 12.7
CC(C)c1cccnc1[S@@](C)=O: 22.7
CN(C)c1ccc([S@@](C)=O)cc1: 53.8
CN(C)/C=C/[C@@H](O)c1cccs1: 62.8
C=CC/C=C\S[C@@H](C=C)C(N)=O: 70.8